Proton affinities (calculated, isolated molecules, 298.15 K, ±0.6 kcal/mol):

C#CCC=COC(C=C)S(C)(=O)=O:

| ion formed | atom | proton affinity (kcal/mol) |
| --- | --- | --- |
| C#CCC=COC(C=C)S(C)(=O)=[OH+] | O | 203.4 |
| C#CCC=C[OH+]C(C=C)S(C)(=O)=O | O | 190.6 |

CS(=O)C1CCC1c1cccs1:

| ion formed | atom | proton affinity (kcal/mol) |
| --- | --- | --- |
| CS(=[OH+])C1CCC1c1cccs1 | O | 218.6 |

NCc1cc2ccc(C3CC3)cc2o1:

| ion formed | atom | proton affinity (kcal/mol) |
| --- | --- | --- |
| [NH3+]Cc1cc2ccc(C3CC3)cc2o1 | N | 220.0 |